Molecules relaxed and distorted, calculated positions (Å). Atoms in the order of the SMILES, hydrogens last

C=CCOC(=O)/C=C/C#N:

Relaxed:
atom  x (Å)   y (Å)   z (Å)
C1    3.123   -0.912  -1.366
C2    2.023   -1.025  -0.625
C3    1.738   -0.119  0.525
O4    0.545   0.669   0.295
C5    -0.609  0.035   0.526
O6    -0.705  -1.110  0.891
C7    -1.759  0.939   0.276
C8    -2.999  0.480   0.470
C9    -4.152  1.293   0.254
N10   -5.098  1.939   0.083
H11   3.853   -0.138  -1.170
H12   3.327   -1.592  -2.180
H13   1.297   -1.802  -0.823
H14   2.529   0.615   0.649
H15   1.599   -0.681  1.447
H16   -1.558  1.946   -0.053
H17   -3.151  -0.539  0.802

31.3 kcal/mol higher:
atom  x (Å)   y (Å)   z (Å)
C1    3.119   -0.885  -1.356
C2    1.994   -0.983  -0.604
C3    1.807   -0.125  0.491
O4    0.484   0.639   0.349
C5    -0.572  0.047   0.475
O6    -0.695  -1.121  0.863
C7    -1.811  0.976   0.267
C8    -3.008  0.453   0.451
C9    -4.106  1.277   0.234
N10   -5.101  1.969   0.105
H11   3.844   -0.147  -1.248
H12   3.288   -1.494  -2.252
H13   1.268   -1.811  -0.823
H14   2.508   0.639   0.632
H15   1.653   -0.706  1.467
H16   -1.586  1.948   -0.014
H17   -3.102  -0.483  0.736

NC(CO)CO:

11.1 kcal/mol higher:
atom  x (Å)   y (Å)   z (Å)
N1    1.292   0.533   0.592
C2    -0.011  0.671   -0.009
C3    -0.071  0.066   -1.405
O4    0.498   -1.299  -1.368
C5    -0.976  -0.014  0.915
O6    -0.669  -1.351  1.212
H7    1.935   -0.047  -0.010
H8    1.757   1.377   0.731
H9    -0.272  1.684   -0.141
H10   -1.085  0.027   -1.836
H11   0.548   0.642   -2.021
H12   -0.029  -1.806  -0.694
H13   -1.142  0.544   1.797
H14   -2.063  -0.111  0.506
H15   0.220   -1.285  1.612

Relaxed:
atom  x (Å)   y (Å)   z (Å)
N1    1.305   0.546   0.598
C2    -0.026  0.668   -0.010
C3    -0.061  0.025   -1.392
O4    0.484   -1.283  -1.384
C5    -1.033  0.019   0.934
O6    -0.639  -1.312  1.240
H7    1.894   -0.035  0.016
H8    1.753   1.442   0.704
H9    -0.301  1.720   -0.122
H10   -1.089  0.021   -1.766
H11   0.550   0.603   -2.084
H12   0.043   -1.759  -0.670
H13   -1.111  0.609   1.851
H14   -2.019  -0.044  0.475
H15   0.249   -1.222  1.608

CC(C)(C)CC(=O)NCBr:

42.1 kcal/mol higher:
atom  x (Å)   y (Å)   z (Å)
C1    0.727   0.578   -1.280
C2    0.704   -0.765  -0.495
C3    2.147   -1.390  -0.676
C4    -0.230  -1.798  -1.098
C5    0.371   -0.518  0.827
C6    -0.910  0.139   1.199
O7    -1.965  -0.451  1.109
N8    -0.918  1.379   1.409
C9    -2.033  2.236   1.518
Br10  -2.511  3.005   -0.259
H11   -0.332  1.056   -1.364
H12   1.459   1.224   -0.857
H13   1.016   0.383   -2.300
H14   2.438   -1.502  -1.698
H15   2.188   -2.272  -0.075
H16   2.850   -0.627  -0.162
H17   -0.016  -1.917  -2.209
H18   -0.286  -2.736  -0.669
H19   -1.340  -1.350  -1.134
H20   1.175   0.080   1.402
H21   0.428   -1.399  1.448
H22   -0.072  1.924   1.374
H23   -2.914  1.645   1.815
H24   -1.948  3.128   2.206

Relaxed:
atom  x (Å)   y (Å)   z (Å)
C1    0.701   0.561   -1.315
C2    0.725   -0.763  -0.554
C3    2.127   -1.364  -0.627
C4    -0.273  -1.734  -1.179
C5    0.402   -0.530  0.937
C6    -0.934  0.130   1.167
O7    -1.994  -0.456  1.086
N8    -0.880  1.470   1.490
C9    -2.058  2.243   1.535
Br10  -2.543  3.011   -0.225
H11   -0.289  1.016   -1.305
H12   1.412   1.273   -0.888
H13   0.982   0.398   -2.356
H14   2.403   -1.560  -1.664
H15   2.177   -2.306  -0.080
H16   2.869   -0.685  -0.203
H17   0.001   -1.922  -2.217
H18   -0.271  -2.687  -0.648
H19   -1.286  -1.340  -1.152
H20   1.199   0.070   1.383
H21   0.378   -1.491  1.450
H22   -0.004  1.948   1.376
H23   -2.895  1.615   1.808
H24   -1.950  3.101   2.185

CN(C)C[C@@](C)(O)C#N:

7.5 kcal/mol higher:
atom  x (Å)   y (Å)   z (Å)
C1    -1.075  0.880   1.530
N2    -0.470  1.008   0.249
C3    -1.200  1.961   -0.583
C4    -0.332  -0.257  -0.406
C5    1.034   -0.873  -0.174
C6    1.345   -1.965  -1.142
O7    2.002   0.142   -0.312
C8    1.123   -1.493  1.192
N9    1.091   -1.937  2.252
H10   -2.094  0.493   1.447
H11   -1.097  1.814   2.104
H12   -0.545  0.157   2.151
H13   -1.265  2.955   -0.047
H14   -2.219  1.669   -0.769
H15   -0.743  2.135   -1.486
H16   -1.142  -0.966  -0.209
H17   -0.328  -0.081  -1.541
H18   1.382   -1.520  -2.174
H19   2.336   -2.373  -0.959
H20   0.600   -2.728  -1.141
H21   1.592   0.920   0.032

Relaxed:
atom  x (Å)   y (Å)   z (Å)
C1    -1.092  0.871   1.550
N2    -0.471  1.027   0.239
C3    -1.230  1.980   -0.559
C4    -0.322  -0.245  -0.456
C5    1.055   -0.869  -0.176
C6    1.369   -1.966  -1.177
O7    2.033   0.134   -0.290
C8    1.094   -1.457  1.191
N9    1.117   -1.935  2.244
H10   -2.121  0.497   1.466
H11   -1.115  1.837   2.051
H12   -0.522  0.181   2.165
H13   -1.283  2.928   -0.027
H14   -2.256  1.637   -0.752
H15   -0.731  2.145   -1.511
H16   -1.125  -0.954  -0.217
H17   -0.344  -0.055  -1.529
H18   1.370   -1.535  -2.175
H19   2.349   -2.387  -0.970
H20   0.625   -2.760  -1.122
H21   1.598   0.932   0.054